Reaction enthalpies from bond strengths (computed, gas phase, 298.15 K, bond dissociation enthalpies in kcal/mol, ±0.6 kcal/mol)

Cc1ccc(CC(=O)C=[N+]=[N-])cc1 + hydrogen peroxide, OO -> Cc1ccc(CC(=O)O)cc1 + [N-]=[N+]=CO: ΔH -53.3 kcal/mol
  broken: C-C in Cc1ccc(CC(=O)C=[N+]=[N-])cc1 89.9, O-O in hydrogen peroxide, OO 50.1
  formed: C-O in Cc1ccc(CC(=O)O)cc1 108.8, C-O in [N-]=[N+]=CO 84.5